## Bond dissociation enthalpy by substituent, computed (isolated molecules, 298.15 K, ±0.4 kcal/mol)

substituent	molecule	product	bond dissociation enthalpy (kcal/mol)
4-methoxyphenyl	COc1ccc(C(N)CCCl)cc1	COc1ccc([C](N)CCCl)cc1 + [H]	82.3
tert-butyl	CC(C)(C)C(N)CCCl	CC(C)(C)[C](N)CCCl + [H]	91.8
benzyl	NC(CCCl)Cc1ccccc1	N[C](CCCl)Cc1ccccc1 + [H]	92.0
H	NCCCCl	N[CH]CCCl + [H]	92.0
methoxymethyl	COCC(N)CCCl	COC[C](N)CCCl + [H]	92.0
dimethylamino	CN(C)C(N)CCCl	CN(C)[C](N)CCCl + [H]	92.5